Conformers, computed (gas phase, atoms numbered as in the SMILES, hydrogens last, ±0.4 kJ/mol):

**C[C@@H]1CCC[C@]2(S(C)(=O)=O)C[C@@H](O[C@@]3(C=O)CCCO3)N[C@H]2N1**

conformer: shape | relative energy (kJ/mol)
- 1: C5-C6-S7-C8 -64°; C11-C12-O13-C14 -138°; C12-O13-C14-C15 72°; O13-C14-C15-O16 2°; hydrogen bond N21-H···O9 2.29 Å | 0.0
- 2: C5-C6-S7-C8 54°; C11-C12-O13-C14 -135°; C12-O13-C14-C15 70°; O13-C14-C15-O16 0°; hydrogen bond N21-H···O9 2.08 Å | 0.1
- 3: C5-C6-S7-C8 168°; C11-C12-O13-C14 80°; C12-O13-C14-C15 58°; O13-C14-C15-O16 59° | 2.8
- 4: C5-C6-S7-C8 169°; C11-C12-O13-C14 -172°; C12-O13-C14-C15 -62°; O13-C14-C15-O16 116° | 3.6
- 5: C5-C6-S7-C8 170°; C11-C12-O13-C14 -98°; C12-O13-C14-C15 59°; O13-C14-C15-O16 108° | 9.2

**C[C@@H]1CCC[C@@]23OCSC[C@@]2(/C=N/O)CNC[C@H]13**

- 1: C10-C11-C12-N13 83°; C12-N13-O14-H34 179° | 0.0
- 2: C10-C11-C12-N13 69°; C12-N13-O14-H34 -178° | 10.5
- 3: C10-C11-C12-N13 72°; C12-N13-O14-H34 -178° | 13.7
- 4: C10-C11-C12-N13 -130°; C12-N13-O14-H34 -176° | 23.9

**C[C@@H]1CCC[C@@]23OCSC[C@]2(/C=N/O)CNC[C@H]13**

- 1: C10-C11-C12-N13 -125°; C12-N13-O14-H34 -179°; C1 on C2 axial; O7 on C6 axial; C11 on C6 equatorial; C17 on C18 equatorial; C5 on C6 axial; C18 on C6 equatorial; C12 on C11 equatorial; C15 on C11 axial; C5 on C6 equatorial; O7 on C6 axial; C10 on C11 equatorial; C12 on C11 axial; C2 on C18 equatorial | 0.0
- 2: C10-C11-C12-N13 5°; C12-N13-O14-H34 179°; C1 on C2 axial; O7 on C6 axial; C11 on C6 equatorial; C17 on C18 equatorial; C5 on C6 axial; C18 on C6 equatorial; C12 on C11 equatorial; C15 on C11 axial; C5 on C6 equatorial; O7 on C6 axial; C10 on C11 equatorial; C12 on C11 axial; C2 on C18 equatorial | 2.2

**C[C@@H]1CCC[C@@]23OCSC[C@]2(/C=N\O)CNC[C@@H]13**

- 1: C10-C11-C12-N13 -58°; C12-N13-O14-H34 -179° | 0.0
- 2: C10-C11-C12-N13 -53°; C12-N13-O14-H34 178° | 3.6
- 3: C10-C11-C12-N13 30°; C12-N13-O14-H34 -179° | 5.1
- 4: C10-C11-C12-N13 94°; C12-N13-O14-H34 -8°; hydrogen bond O14-H···O7 1.74 Å | 6.2
- 5: C10-C11-C12-N13 -162°; C12-N13-O14-H34 179° | 8.9

**C[C@@H]1CCC[C@@H]2[C@@H](C#N)[C@H](OCc3cc(CN)nnn3)C[C@H]21**

- 1: C7-C10-O11-C12 -55°; C10-O11-C12-C13 91°; O11-C12-C13-C14 25°; C14-C15-C16-N17 -7°; C15-C16-N17-H41 -74°; C1 on C2 equatorial; C7 on C6 equatorial; C21 on C22 equatorial | 0.0
- 2: C7-C10-O11-C12 166°; C10-O11-C12-C13 -175°; O11-C12-C13-C14 9°; C14-C15-C16-N17 -18°; C15-C16-N17-H41 163°; C1 on C2 equatorial; C7 on C6 equatorial; C21 on C22 equatorial | 5.4
- 3: C7-C10-O11-C12 91°; C10-O11-C12-C13 -69°; O11-C12-C13-C14 110°; C14-C15-C16-N17 33°; C15-C16-N17-H41 85°; C1 on C2 equatorial; C7 on C6 equatorial; C21 on C22 equatorial | 5.8
- 4: C7-C10-O11-C12 71°; C10-O11-C12-C13 176°; O11-C12-C13-C14 -5°; C14-C15-C16-N17 -134°; C15-C16-N17-H41 62°; C1 on C2 equatorial; C7 on C6 equatorial; C21 on C22 equatorial | 6.4

**C[C@@H]1CCC[C@@H]2[C@H](C#N)[C@H](OCc3cc(CN)nnn3)C[C@H]21**

- 1: C7-C10-O11-C12 72°; C10-O11-C12-C13 -156°; O11-C12-C13-C14 20°; C14-C15-C16-N17 106°; C15-C16-N17-H41 57° | 0.0
- 2: C7-C10-O11-C12 72°; C10-O11-C12-C13 -165°; O11-C12-C13-C14 36°; C14-C15-C16-N17 -121°; C15-C16-N17-H41 -55° | 0.2
- 3: C7-C10-O11-C12 170°; C10-O11-C12-C13 178°; O11-C12-C13-C14 -7°; C14-C15-C16-N17 126°; C15-C16-N17-H41 53° | 1.4
- 4: C7-C10-O11-C12 172°; C10-O11-C12-C13 176°; O11-C12-C13-C14 1°; C14-C15-C16-N17 36°; C15-C16-N17-H41 -164° | 3.6
- 5: C7-C10-O11-C12 63°; C10-O11-C12-C13 66°; O11-C12-C13-C14 60°; C14-C15-C16-N17 131°; C15-C16-N17-H41 55° | 5.0